## Isomers of C8H8O2, computed (isolated molecules, 298.15 K, machine-learned potential, ±0.2 kcal/mol)

| isomer | enthalpy above the lowest of these (kcal/mol) |
| --- | --- |
| C#CCC(=O)/C(O)=C\C=C | 4.8 |
| C#CCC(=O)/C(O)=C/C=C | 0.0 |